Bond dissociation enthalpy by substituent (calculated, isolated molecules, 298.15 K, machine-learned potential, ±0.02 eV):

substituent: molecule, product, bond dissociation enthalpy (eV)
- benzyl: O=[N+]([O-])c1ccc(Cc2ccccc2)cc1, O=[N+]([O-])c1[c]cc(Cc2ccccc2)cc1 + [H], 4.999
- methoxymethyl: COCc1ccc([N+](=O)[O-])cc1, COCc1c[c]c([N+](=O)[O-])cc1 + [H], 5.008
- 2-oxopropyl: CC(=O)Cc1ccc([N+](=O)[O-])cc1, CC(=O)Cc1c[c]c([N+](=O)[O-])cc1 + [H], 5.011
- dimethylamino: CN(C)c1ccc([N+](=O)[O-])cc1, CN(C)c1c[c]c([N+](=O)[O-])cc1 + [H], 4.989
- nitro: O=[N+]([O-])c1ccc([N+](=O)[O-])cc1, O=[N+]([O-])c1[c]cc([N+](=O)[O-])cc1 + [H], 5.046
- fluoro: O=[N+]([O-])c1ccc(F)cc1, O=[N+]([O-])c1[c]cc(F)cc1 + [H], 5.026
- formyl: O=Cc1ccc([N+](=O)[O-])cc1, O=Cc1c[c]c([N+](=O)[O-])cc1 + [H], 5.018
- aminomethyl: NCc1ccc([N+](=O)[O-])cc1, NCc1c[c]c([N+](=O)[O-])cc1 + [H], 4.994
- fluoromethyl: O=[N+]([O-])c1ccc(CF)cc1, O=[N+]([O-])c1[c]cc(CF)cc1 + [H], 5.013
- amino: Nc1ccc([N+](=O)[O-])cc1, Nc1c[c]c([N+](=O)[O-])cc1 + [H], 5.003
- hydroxymethyl: O=[N+]([O-])c1ccc(CO)cc1, O=[N+]([O-])c1[c]cc(CO)cc1 + [H], 5.003
- acetyl: CC(=O)c1ccc([N+](=O)[O-])cc1, CC(=O)c1c[c]c([N+](=O)[O-])cc1 + [H], 5.011
- cyclobutyl: O=[N+]([O-])c1ccc(C2CCC2)cc1 ((4-nitrophenyl)cyclobutane), O=[N+]([O-])c1[c]cc(C2CCC2)cc1 + [H], 4.995
- carboxymethyl: O=C(O)Cc1ccc([N+](=O)[O-])cc1, O=C(O)Cc1c[c]c([N+](=O)[O-])cc1 + [H], 5.014
- chloromethyl: O=[N+]([O-])c1ccc(CCl)cc1, O=[N+]([O-])c1[c]cc(CCl)cc1 + [H], 5.020
- H: O=[N+]([O-])c1ccccc1 (nitrobenzene), O=[N+]([O-])c1[c]cccc1 + [H], 5.011
- methylsulfonyl: CS(=O)(=O)c1ccc([N+](=O)[O-])cc1, CS(=O)(=O)c1c[c]c([N+](=O)[O-])cc1 + [H], 5.032
- cyanomethyl: N#CCc1ccc([N+](=O)[O-])cc1, N#CCc1c[c]c([N+](=O)[O-])cc1 + [H], 5.026
- 2-thienyl: O=[N+]([O-])c1ccc(-c2cccs2)cc1 (2-(4-nitrophenyl)thiophene), O=[N+]([O-])c1[c]cc(-c2cccs2)cc1 + [H], 5.012
- methoxycarbonyl: COC(=O)c1ccc([N+](=O)[O-])cc1, COC(=O)c1c[c]c([N+](=O)[O-])cc1 + [H], 5.020
- chloro: O=[N+]([O-])c1ccc(Cl)cc1, O=[N+]([O-])c1[c]cc(Cl)cc1 + [H], 5.023
- tert-butyl: CC(C)(C)c1ccc([N+](=O)[O-])cc1, CC(C)(C)c1c[c]c([N+](=O)[O-])cc1 + [H], 4.996

- methyl: Cc1ccc(C(C)(C)C)o1, Cc1c[c]c(C(C)(C)C)o1 + [H], 5.179
- H: CC(C)(C)c1ccco1 (2-tert-butylfuran), CC(C)(C)c1[c]cco1 + [H], 5.187
- methylsulfonyl: CC(C)(C)c1ccc(S(C)(=O)=O)o1, CC(C)(C)c1[c]cc(S(C)(=O)=O)o1 + [H], 5.203
- acetamido: CC(=O)Nc1ccc(C(C)(C)C)o1, CC(=O)Nc1c[c]c(C(C)(C)C)o1 + [H], 5.179
- chloro: CC(C)(C)c1ccc(Cl)o1, CC(C)(C)c1[c]cc(Cl)o1 + [H], 5.188
- azido: CC(C)(C)c1ccc(N=[N+]=[N-])o1, CC(C)(C)c1[c]cc(N=[N+]=[N-])o1 + [H], 5.195
- cyclopropyl: CC(C)(C)c1ccc(C2CC2)o1, CC(C)(C)c1[c]cc(C2CC2)o1 + [H], 5.176

- propargyl: C#CCC(CO)CO, C#CCC([CH]O)CO + [H], 4.085
- silyl: OCC([SiH3])CO, O[CH]C([SiH3])CO + [H], 4.016
- propynyl: CC#CC(CO)CO, CC#CC([CH]O)CO + [H], 4.155
- carboxymethyl: O=C(O)CC(CO)CO, O=C(O)CC([CH]O)CO + [H], 4.208
- fluoro: OCC(F)CO, O[CH]C(F)CO + [H], 3.992
- 2-oxopropyl: CC(=O)CC(CO)CO, CC(=O)CC([CH]O)CO + [H], 4.108
- cyano: N#CC(CO)CO, N#CC([CH]O)CO + [H], 4.139
- 4-chlorophenyl: OCC(CO)c1ccc(Cl)cc1, O[CH]C(CO)c1ccc(Cl)cc1 + [H], 4.047
- H: OCCCO, O[CH]CCO + [H], 4.053
- benzyl: OCC(CO)Cc1ccccc1, O[CH]C(CO)Cc1ccccc1 + [H], 4.098
- cyclopropyl: OCC(CO)C1CC1, O[CH]C(CO)C1CC1 + [H], 4.145
- 2-thienyl: OCC(CO)c1cccs1, O[CH]C(CO)c1cccs1 + [H], 4.056
- dihydroxyboryl: OCC(CO)B(O)O, O[CH]C(CO)B(O)O + [H], 4.063
- hydroxy: OCC(O)CO (glycerol), O[CH]C(O)CO + [H], 4.061
- mercapto: OCC(S)CO, O[CH]C(S)CO + [H], 4.128
- tert-butyl: CC(C)(C)C(CO)CO, CC(C)(C)C([CH]O)CO + [H], 4.055
- 2-furyl: OCC(CO)c1ccco1, O[CH]C(CO)c1ccco1 + [H], 4.079
- nitro: O=[N+]([O-])C(CO)CO, O=[N+]([O-])C([CH]O)CO + [H], 4.017
- 4-pyridyl: OCC(CO)c1ccncc1, O[CH]C(CO)c1ccncc1 + [H], 4.102
- methylsulfonyl: CS(=O)(=O)C(CO)CO, CS(=O)(=O)C([CH]O)CO + [H], 4.075
- 4-methylphenyl: Cc1ccc(C(CO)CO)cc1, Cc1ccc(C([CH]O)CO)cc1 + [H], 4.041
- ethyl: CCC(CO)CO, CCC([CH]O)CO + [H], 4.061
- methoxy: COC(CO)CO, COC([CH]O)CO + [H], 4.006
- 4-cyanophenyl: N#Cc1ccc(C(CO)CO)cc1, N#Cc1ccc(C([CH]O)CO)cc1 + [H], 4.047
- chloro: OCC(Cl)CO, O[CH]C(Cl)CO + [H], 4.067